# Heats of reaction, calculated (gas phase, 298.15 K, ±3 kJ/mol)

reaction	heat of reaction (kJ/mol)	Gibbs energy of reaction (kJ/mol)	log10 K
CSCC(O)(C#N)c1cccc(C(N)=O)c1 ⇌ CSCC(=O)c1cccc(C(N)=O)c1 + C#N (hydrogen cyanide)	40.3	-8.4	1.5
NC(=O)c1cccc(C(=O)CSCCl)c1 + Cl (hydrogen chloride) ⇌ CSCC(=O)c1cccc(C(N)=O)c1 + ClCl (chlorine)	113.0	108.3	-19.0
CSCC(=O)c1cc(C=O)ccc1[N+](=O)[O-] + O (water) ⇌ CSCC(=O)c1cccc(C=O)c1 + O[N+](=O)[O-] (nitric acid)	99.0	92.2	-16.1
CSCC(=O)c1cccc(C=NO)c1 + O (water) ⇌ CSCC(=O)c1cccc(C=O)c1 + NO (hydroxylamine)	53.3	48.0	-8.4
CSC(Cl)C(=O)c1cccc(Cl)c1 + Cl (hydrogen chloride) ⇌ CSCC(=O)c1cccc(Cl)c1 + ClCl (chlorine)	106.7	103.3	-18.1
CS(=O)CC(=O)c1cccc(Cl)c1 + O (water) ⇌ CSCC(=O)c1cccc(Cl)c1 + OO (hydrogen peroxide)	215.9	207.5	-36.4
CSCC(=O)c1cccc(F)c1Cl + Cl (hydrogen chloride) ⇌ CSCC(=O)c1cccc(F)c1 + ClCl (chlorine)	96.3	94.0	-16.5
CSCC(=NO)c1cccc(F)c1 + O (water) ⇌ CSCC(=O)c1cccc(F)c1 + NO (hydroxylamine)	35.8	29.7	-5.2